## Bond lengths and angles of CC(=O)Cc1ccc([N+](=O)[O-])o1 (computed, isolated molecules, atoms numbered as in the SMILES, hydrogens last)

| bond | length (Å) |
| --- | --- |
| C1-C2 | 1.503 |
| C2=O3 | 1.208 |
| C2-C4 | 1.530 |
| C4-C5 | 1.484 |
| C5:C6 | 1.362 |
| C6:C7 | 1.425 |
| C7:C8 | 1.355 |
| C8-N9 | 1.429 |
| N9=O10 | 1.225 |
| N9-O11 | 1.221 |
| C8:O12 | 1.346 |
| O12:C5 | 1.364 |

| angle | value (degrees) |
| --- | --- |
| C1-C2-O3 | 123.0 |
| C1-C2-C4 | 116.8 |
| O3-C2-C4 | 120.2 |
| C2-C4-C5 | 111.7 |
| C4-C5-C6 | 133.0 |
| C4-C5-O12 | 116.8 |
| C6-C5-O12 | 110.2 |
| C5-C6-C7 | 106.7 |
| C6-C7-C8 | 104.7 |
| C7-C8-N9 | 130.5 |
| C7-C8-O12 | 112.5 |
| N9-C8-O12 | 117.0 |
| C8-N9-O10 | 115.9 |
| C8-N9-O11 | 118.0 |